**Enthalpies of isomers of C9H12O2 (computed, isolated molecules, 298.15 K, machine-learned potential, ±0.5 kcal/mol)**

isomer: relative enthalpy (kcal/mol)
C#C[C@@H](O)CC(=O)CC1CC1: 59.3
C=CC[C@@H](CO)c1ccco1: 25.6
CCCOc1cccc(O)c1: 0.0
C#C[C@@H]1CCC[C@@H](C(C)=O)O1: 39.8
CC(=O)OC=C=CCC1CC1: 49.2
CC#CCC(=O)CCC(C)=O: 28.7
OC[C@@H]1CC[C@H]1c1ccco1: 27.6
O=C(O)[C@@H]1CCC=C1C1CC1: 8.6
CC(=O)c1cocc1C(C)C: 4.2
C=CCC=C=CCC(=O)OC: 43.0
CC#CCC(=O)/C=C/CCO: 47.5
C#C/C=C/CO[C@@H](C=C)OC: 80.4